Acidities of COC(=O)c1cccc2cc(N(C)C)[nH]c12, computed (isolated molecules, 298.15 K, from a machine-learned potential, ±0.03 eV)

{"ion_formed": "COC(=O)c1cccc2cc(N(C)C)[n-]c12", "atom": "N", "deprotonation_enthalpy_ev": 15.097}